## Vibrations (computed, gas phase, harmonic)

### O=C(/C=C/[C@@H](O)c1ccco1)C1CCC1, C12H14O3

Harmonic vibrations (cm^-1): 19, 31, 44, 57, 91, 112, 133, 153, 209, 237, 249, 297, 299, 318, 404, 467, 560, 608, 616, 650, 685, 721, 752, 777, 796, 826, 836, 881, 888, 899, 904, 936, 942, 955, 964, 972, 1014, 1031, 1036, 1043, 1100, 1108, 1143, 1162, 1172, 1209, 1217, 1231, 1238, 1253, 1257, 1262, 1275, 1280, 1295, 1325, 1352, 1393, 1406, 1442, 1485, 1493, 1518, 1546, 1641, 1695, 1750, 2983, 3057, 3064, 3070, 3080, 3121, 3132, 3144, 3173, 3197, 3259, 3270, 3292, 3836
Zero-point energy: 149.2 kcal/mol
Entropy at 298.15 K (vibrations below 60 cm^-1 counted as 60): 510.3 J/(mol K)
Rotational constants (GHz): 1.528, 0.229, 0.223

### O=C(/C=C\[C@@H](O)c1ccncc1)[C@H]1CO1, C11H11NO3

Harmonic vibrations (cm^-1): 23, 30, 58, 95, 98, 160, 164, 211, 244, 283, 335, 383, 392, 404, 469, 498, 535, 593, 613, 676, 679, 728, 752, 793, 812, 842, 877, 894, 901, 914, 979, 983, 1007, 1008, 1015, 1035, 1090, 1094, 1099, 1122, 1162, 1171, 1222, 1228, 1237, 1247, 1251, 1264, 1281, 1328, 1363, 1398, 1427, 1442, 1453, 1525, 1533, 1611, 1651, 1657, 1725, 3006, 3115, 3162, 3166, 3174, 3176, 3184, 3199, 3217, 3229, 3740
Zero-point energy: 127.8 kcal/mol
Entropy at 298.15 K (vibrations below 60 cm^-1 counted as 60): 484.5 J/(mol K)
Rotational constants (GHz): 1.715, 0.258, 0.236

### O=C(/C=C\[C@@H](O)c1ccncc1)CCO, C11H13NO3

Harmonic vibrations (cm^-1): 23, 30, 53, 77, 96, 126, 175, 192, 232, 272, 287, 328, 384, 385, 415, 456, 497, 510, 528, 596, 618, 636, 676, 710, 752, 772, 804, 846, 881, 895, 913, 968, 983, 1005, 1008, 1008, 1036, 1065, 1090, 1095, 1099, 1115, 1124, 1211, 1228, 1235, 1239, 1247, 1258, 1281, 1329, 1363, 1390, 1402, 1426, 1431, 1442, 1443, 1455, 1511, 1533, 1611, 1651, 1656, 1720, 3004, 3032, 3034, 3076, 3113, 3160, 3167, 3174, 3182, 3184, 3228, 3743, 3816
Zero-point energy: 142.6 kcal/mol
Entropy at 298.15 K (vibrations below 60 cm^-1 counted as 60): 499.2 J/(mol K)
Rotational constants (GHz): 1.727, 0.234, 0.227

### O=C(/C=C\[C@@H](O)c1ccncc1)c1ccccc1, C15H13NO2

Harmonic vibrations (cm^-1): 19, 27, 39, 71, 102, 122, 152, 164, 217, 272, 302, 348, 384, 402, 409, 412, 448, 464, 521, 531, 607, 624, 638, 676, 689, 703, 715, 752, 765, 795, 826, 848, 865, 894, 908, 955, 982, 1000, 1006, 1007, 1008, 1016, 1016, 1024, 1043, 1054, 1090, 1093, 1105, 1121, 1176, 1197, 1226, 1229, 1242, 1248, 1273, 1284, 1329, 1335, 1352, 1363, 1426, 1442, 1452, 1484, 1530, 1533, 1611, 1627, 1647, 1651, 1660, 1702, 3008, 3161, 3166, 3173, 3183, 3185, 3188, 3195, 3202, 3210, 3215, 3228, 3730
Zero-point energy: 154.5 kcal/mol
Entropy at 298.15 K (vibrations below 60 cm^-1 counted as 60): 516.7 J/(mol K)
Rotational constants (GHz): 1.283, 0.164, 0.152

### O=C(/C=C\CO)C(F)(F)F, C5H5F3O2

Harmonic vibrations (cm^-1): 30, 40, 122, 133, 202, 231, 264, 327, 343, 362, 430, 528, 539, 596, 655, 754, 816, 848, 971, 1017, 1052, 1075, 1091, 1187, 1213, 1252, 1259, 1266, 1348, 1411, 1473, 1485, 1672, 1770, 3021, 3056, 3178, 3209, 3866
Zero-point energy: 63.0 kcal/mol
Entropy at 298.15 K (vibrations below 60 cm^-1 counted as 60): 415.2 J/(mol K)
Rotational constants (GHz): 3.328, 0.616, 0.574

### O=C(/C=C/CO)CF, C5H7FO2

Harmonic vibrations (cm^-1): 42, 69, 110, 141, 224, 250, 272, 297, 502, 551, 585, 630, 780, 914, 938, 986, 1021, 1034, 1093, 1133, 1182, 1219, 1267, 1310, 1338, 1388, 1390, 1419, 1483, 1490, 1684, 1753, 3009, 3072, 3078, 3132, 3159, 3222, 3840
Zero-point energy: 72.9 kcal/mol
Entropy at 298.15 K (vibrations below 60 cm^-1 counted as 60): 392.6 J/(mol K)
Rotational constants (GHz): 3.404, 1.068, 0.824